## Conformers, computed (gas phase, atoms numbered as in the SMILES, hydrogens last, ±0.004 eV)

### C[C@@H](CC#N)CN(C)C

conformer: shape, ΔE (eV)
1: C1-C2-C3-C4 62°; C1-C2-C6-N7 -178°; C2-C6-N7-C8 165°, 0.000
2: C1-C2-C3-C4 -64°; C1-C2-C6-N7 -179°; C2-C6-N7-C8 169°, 0.012
3: C1-C2-C3-C4 62°; C1-C2-C6-N7 58°; C2-C6-N7-C8 71°, 0.058
4: C1-C2-C3-C4 -174°; C1-C2-C6-N7 58°; C2-C6-N7-C8 70°, 0.064
5: C1-C2-C3-C4 -158°; C1-C2-C6-N7 -173°; C2-C6-N7-C8 165°, 0.080

### C[C@@H](CC#N)C[N+](=O)[O-]

1: C1-C2-C3-C4 58°; C1-C2-C6-N7 171°; C2-C6-N7-O8 94°, 0.000
2: C1-C2-C3-C4 -176°; C1-C2-C6-N7 -52°; C2-C6-N7-O8 106°, 0.003
3: C1-C2-C3-C4 -59°; C1-C2-C6-N7 178°; C2-C6-N7-O8 107°, 0.016
4: C1-C2-C3-C4 -63°; C1-C2-C6-N7 -57°; C2-C6-N7-O8 -78°, 0.028
5: C1-C2-C3-C4 -61°; C1-C2-C6-N7 60°; C2-C6-N7-O8 62°, 0.041

### CC(CC(=O)O)CC(=O)O

1: C1-C2-C3-C4 69°; C2-C3-C4-O5 11°; C3-C4-O6-H17 -178°; C1-C2-C7-C8 -170°; C2-C7-C8-O9 4°, 0.000
2: C1-C2-C3-C4 170°; C2-C3-C4-O5 -9°; C3-C4-O6-H17 178°; C1-C2-C7-C8 -58°; C2-C7-C8-O9 123°, 0.028
3: C1-C2-C3-C4 -63°; C2-C3-C4-O5 -11°; C3-C4-O6-H17 179°; C1-C2-C7-C8 -72°; C2-C7-C8-O9 -11°, 0.029
4: C1-C2-C3-C4 -64°; C2-C3-C4-O5 -70°; C3-C4-O6-H17 -180°; C1-C2-C7-C8 -179°; C2-C7-C8-O9 88°; hydrogen bond O10-H···O5 1.85 Å, 0.037
5: C1-C2-C3-C4 -58°; C2-C3-C4-O5 117°; C3-C4-O6-H17 179°; C1-C2-C7-C8 68°; C2-C7-C8-O9 16°, 0.039

### C[C@@H](CC(=O)O)CN(C)C

1: C1-C2-C3-C4 -148°; C2-C3-C4-O5 122°; C3-C4-O6-H17 5°; C1-C2-C7-N8 175°; C2-C7-N8-C9 -79°; hydrogen bond O6-H···N8 1.72 Å, 0.000
2: C1-C2-C3-C4 -172°; C2-C3-C4-O5 -134°; C3-C4-O6-H17 178°; C1-C2-C7-N8 178°; C2-C7-N8-C9 -79°, 0.056
3: C1-C2-C3-C4 69°; C2-C3-C4-O5 -10°; C3-C4-O6-H17 179°; C1-C2-C7-N8 -171°; C2-C7-N8-C9 -70°, 0.062
4: C1-C2-C3-C4 -70°; C2-C3-C4-O5 -21°; C3-C4-O6-H17 177°; C1-C2-C7-N8 55°; C2-C7-N8-C9 66°, 0.070
5: C1-C2-C3-C4 -166°; C2-C3-C4-O5 18°; C3-C4-O6-H17 -178°; C1-C2-C7-N8 59°; C2-C7-N8-C9 69°, 0.071

### C[C@@H](CC(=O)O)C[N+](=O)[O-]

1: C1-C2-C3-C4 -172°; C2-C3-C4-O5 8°; C3-C4-O6-H17 -179°; C1-C2-C7-N8 -62°; C2-C7-N8-O9 96°, 0.000
2: C1-C2-C3-C4 64°; C2-C3-C4-O5 1°; C3-C4-O6-H17 -178°; C1-C2-C7-N8 176°; C2-C7-N8-O9 -79°, 0.026
3: C1-C2-C3-C4 -172°; C2-C3-C4-O5 2°; C3-C4-O6-H17 -179°; C1-C2-C7-N8 57°; C2-C7-N8-O9 57°, 0.034
4: C1-C2-C3-C4 -68°; C2-C3-C4-O5 -12°; C3-C4-O6-H17 178°; C1-C2-C7-N8 177°; C2-C7-N8-O9 107°, 0.037
5: C1-C2-C3-C4 -71°; C2-C3-C4-O5 -17°; C3-C4-O6-H17 178°; C1-C2-C7-N8 -63°; C2-C7-N8-O9 -83°, 0.047

### CC(CC(F)(F)F)CC(F)(F)F

1: C1-C2-C3-C4 -57°; C2-C3-C4-F5 75°; C1-C2-C8-C9 172°; C2-C8-C9-F10 72°, 0.000
2: C1-C2-C3-C4 -64°; C2-C3-C4-F5 73°; C1-C2-C8-C9 65°; C2-C8-C9-F10 48°, 0.015
3: C1-C2-C3-C4 -61°; C2-C3-C4-F5 -178°; C1-C2-C8-C9 -168°; C2-C8-C9-F10 171°, 0.030
4: C1-C2-C3-C4 -65°; C2-C3-C4-F5 180°; C1-C2-C8-C9 -70°; C2-C8-C9-F10 -171°, 0.040
5: C1-C2-C3-C4 28°; C2-C3-C4-F5 51°; C1-C2-C8-C9 -71°; C2-C8-C9-F10 55°, 0.233